Tautomeric equilibria, computed (gas phase, 298.15 K, ±1.4 to 3 kJ/mol)

tautomer A: tautomer B, ΔH (A to B) (kJ/mol), ΔG (A to B) (kJ/mol)
Nc1nc(O)ns1: N=c1nc(O)[nH]s1, 69.6, 69.1
Nc1nc(O)ns1: N=c1[nH]c(O)ns1, 51.6, 50.8
Nc1nc(O)ns1: Nc1nc(=O)[nH]s1, 11.4, 9.9
Nc1nc(O)ns1: N=c1[nH]c(=O)[nH]s1, 18.4, 17.2
COC(=O)CC(O)CC1CC1: COC(O)=CC(O)CC1CC1, 109.7, 110.5
O=C(O)CNC(=O)CC(=O)O: O=C(O)CNC(=O)C=C(O)O, 31.5, 34.5
O=C(O)CNC(=O)CC(=O)O: O=C(O)CN=C(O)C=C(O)O, 92.3, 98.9
O=C(O)CNC(=O)CC(=O)O: O=C(C=C(O)O)NC=C(O)O, 118.0, 124.7
O=C(O)CNC(=O)CC(=O)O: O=C(O)CC(O)=NC=C(O)O, 127.1, 128.8
Cc1nnnc2c(F)cc(C[N+](=O)[O-])cc12: Cc1nnnc2c(F)cc(C=[N+]([O-])O)cc12, 23.2, 24.1
Nc1ccc2cc(C=O)oc2c1: N=C1C=Cc2cc(=CO)oc2=C1, 111.1, 112.0
Nc1ccc2cc(C=O)oc2c1: N=C1C=CC2=CC(C=O)OC2=C1, 120.8, 118.8
Nc1ccc2cc(C=O)oc2c1: N=C1C=Cc2cc(C=O)oc2C1, 94.5, 92.7
Nc1ccc2cc(C=O)oc2c1: N=C1C=c2oc(C=O)cc2=CC1, 136.3, 133.6
CC(=O)Oc1cc(C(F)F)no1: C=C(O)Oc1cc(C(F)F)no1, 110.1, 111.4
O=CC1CC(C(F)(F)F)CO1: OC=C1CC(C(F)(F)F)CO1, 16.3, 18.0
CC(=O)C(C(=O)O)C(=O)O: CC(O)=C(C(=O)O)C(=O)O, -9.1, -6.1
CC(=O)C(C(=O)O)C(=O)O: C=C(O)C(C(=O)O)C(=O)O, 48.4, 50.5
CC(=O)C(C(=O)O)C(=O)O: CC(=O)C(C(=O)O)=C(O)O, -34.1, -28.4
CC(=O)C(C(=O)O)C(=O)O: C=C(O)C(C(=O)O)=C(O)O, 65.1, 70.1